# Geometry of CC(=O)N[C@H]1CC[C@@H](C(N)=O)C1, C8H14N2O2 (calculated, isolated molecules, Å, at the energy minimum)

26
CC(=O)N[C@H]1CC[C@@H](C(N)=O)C1
N -1.1366 1.6395 2.9278
N 0.2036 -1.2068 -0.6039
C 1.5133 0.3175 0.7658
H -1.8805 1.3219 3.5218
C 1.2271 -0.1803 -0.6494
C -1.2000 -2.9552 -1.5228
H -1.2032 1.2319 -0.3892
H 2.1044 -0.5959 -1.1404
H 0.8426 2.2490 1.5224
H -0.3823 -1.2490 0.2193
O -1.0681 -0.3525 1.8869
C -0.2220 1.7003 -0.3111
C -0.0787 -1.9591 -1.6928
H 1.5713 1.7482 -1.5326
H 1.5376 -0.4911 1.4936
H -0.3560 2.7722 -0.4404
H -1.6588 -2.9119 -0.5375
H -0.8041 -3.9539 -1.6937
H -1.9528 -2.7627 -2.2836
C 0.7245 1.0845 -1.3450
H -0.8082 2.5813 3.0072
H 2.4833 0.8125 0.7727
O 0.5382 -1.8520 -2.7432
C 0.4092 1.3564 1.0711
C -0.6491 0.7919 1.9925
H 0.2453 0.8632 -2.2954

Rotational constants (GHz): 1.637, 0.617, 0.513